Isomers, computed (isolated molecules, 298.15 K)

C17H29F (±0.012 eV)

isomer	relative enthalpy (eV)
F[C@H]1CCCC[C@H](CC[C@H]2CC[C@@H]3CC[C@@H]3C2)C1	0.000
F[C@H]1CCCC[C@H](CC[C@@H]2CC[C@H]3CC[C@@H]3C2)C1	0.212
F[C@H]1CCCC[C@H](CC[C@H]2CC[C@H]3CC[C@@H]3C2)C1	0.293
F[C@H]1CCCC[C@H](CC[C@@H]2CC[C@@H]3CC[C@H]3C2)C1	0.348

C15H21N5OS2 (±0.04 eV)

isomer	relative enthalpy (eV)
NC(=O)c1scnc1/N=N/[C@H]1CCC[C@@]23SCN[C@@H]2CCC[C@H]13	0.000
C[C@H](Sc1ccns1)c1n[nH]c(CC[C@H]2CC[C@H](/C=N/O)C2)n1	1.226
CS[C@H]1CCC[C@H]2[C@H](CSc3nnnc4nonc34)CCC[C@@H]21	3.895

C9H9F3O2 (±0.03 eV)

isomer	relative enthalpy (eV)
OCOCc1ccc(C(F)(F)F)cc1	0.000
C=C/C=C(\C(=C)C)C(=O)OC(F)(F)F	0.751
C=C/C=C(\C(=O)CC(C)=O)C(F)(F)F	0.807
C[C@H](OO)c1ccc(C(F)(F)F)cc1	2.102
OOCCc1ccc(C(F)(F)F)cc1	2.227
COOCc1ccc(C(F)(F)F)cc1	2.572